Geometry and vibrations (computed, gas phase, Å, at the energy minimum):

**C#C[C@@H](O)/C=C\C(=O)c1ccc(C#N)cc1, C13H9NO2**

25
C#C[C@@H](O)/C=C\C(=O)c1ccc(C#N)cc1 C13H9NO2
H 0.1825 1.1798 1.7223
H -2.5552 -3.6671 -0.6488
C -1.9337 -0.0173 0.4739
C -0.8540 -0.8371 0.1448
H -0.2340 -2.7680 -0.5280
C -3.4481 -1.8214 -0.0075
N -5.8690 -2.7398 -0.1431
C 4.2290 3.6678 -1.0096
H 2.4089 1.0762 -1.3288
H -1.7724 1.0078 0.7736
C -1.0819 -2.1520 -0.2672
H 4.7442 4.5658 -1.2447
H 2.0785 2.5551 1.2709
C 2.9324 1.4103 -0.4287
O 3.8599 0.4217 -0.0168
C 3.6637 2.6366 -0.7514
O 1.4370 -0.9916 -0.3671
C 0.8533 0.8997 0.9222
C -4.7877 -2.3301 -0.0829
H 3.3509 -0.3992 -0.0249
H -4.0725 0.1274 0.6386
C 1.9143 1.6760 0.6609
C -2.3712 -2.6492 -0.3389
C -3.2310 -0.5035 0.3940
C 0.5564 -0.3480 0.1873

Harmonic vibrations (cm^-1): 21, 40, 65, 95, 101, 128, 163, 176, 204, 233, 287, 316, 368, 407, 410, 430, 482, 531, 543, 553, 563, 584, 596, 650, 654, 677, 699, 748, 776, 807, 832, 860, 882, 970, 985, 1004, 1008, 1026, 1042, 1054, 1093, 1129, 1198, 1218, 1233, 1267, 1279, 1318, 1326, 1338, 1420, 1436, 1453, 1543, 1606, 1653, 1662, 1706, 2185, 2283, 3031, 3175, 3195, 3204, 3206, 3217, 3220, 3463, 3740
Zero-point energy: 115.5 kcal/mol
Entropy at 298.15 K (vibrations below 60 cm^-1 counted as 60): 505.7 J/(mol K)
Rotational constants (GHz): 2.032, 0.193, 0.182

**COC(=O)CC(=O)/C=C(/O)C#N, C7H7NO4**

19
COC(=O)CC(=O)/C=C(/O)C#N C7H7NO4
O 0.8512 0.2321 -2.9924
H 2.9985 -2.0751 1.4384
H -2.0017 2.7659 1.1662
H -1.5809 1.4554 2.2867
C 0.6842 -0.2030 -1.8698
O 0.0908 1.5355 0.2508
C 1.9113 -1.2988 0.0669
N -0.0296 -1.5725 1.7646
C 1.8489 -0.7642 -1.1621
O -2.0462 0.8515 0.3592
H 2.7718 -0.7277 -1.7248
C 0.8079 -1.4290 0.9771
C -0.6986 -0.1749 -1.2547
C -2.2297 1.7468 1.4653
H -3.2716 1.6495 1.7448
O 3.0950 -1.7740 0.5314
H -1.3984 0.0952 -2.0429
H -0.9938 -1.1494 -0.8654
C -0.8090 0.8367 -0.1393

Harmonic vibrations (cm^-1): 35, 45, 77, 112, 142, 153, 172, 182, 228, 280, 287, 302, 340, 391, 462, 531, 583, 614, 635, 663, 745, 807, 887, 902, 933, 977, 1039, 1176, 1186, 1208, 1219, 1238, 1259, 1315, 1373, 1398, 1460, 1480, 1498, 1507, 1694, 1724, 1794, 2273, 3069, 3077, 3133, 3154, 3187, 3200, 3835
Zero-point energy: 85.7 kcal/mol
Entropy at 298.15 K (vibrations below 60 cm^-1 counted as 60): 465.7 J/(mol K)
Rotational constants (GHz): 1.282, 0.751, 0.540